# Calculated bond dissociation enthalpy by substituent (gas phase, 298.15 K, ±0.02 eV)

substituent: molecule | product | bond dissociation enthalpy (eV)
benzyl: O=CN(CCc1ccccc1)CC1CO1 | O=CN([CH]C1CO1)CCc1ccccc1 + [H] | 4.008
H: CN(C=O)CC1CO1 | CN([CH]C1CO1)C=O + [H] | 4.034
4-fluorophenyl: O=CN(Cc1ccc(F)cc1)CC1CO1 | O=CN([CH]C1CO1)Cc1ccc(F)cc1 + [H] | 4.076
cyclopropyl: O=CN(CC1CC1)CC1CO1 | O=CN([CH]C1CO1)CC1CC1 + [H] | 4.085
2-thienyl: O=CN(Cc1cccs1)CC1CO1 | O=CN([CH]C1CO1)Cc1cccs1 + [H] | 4.097

carbamoyl: COC(N)C(=O)OCC(N)=O | COC(N)C([O])=O + [CH2]C(N)=O | 3.788
trifluoromethyl: COC(N)C(=O)OCC(F)(F)F | COC(N)C([O])=O + [CH2]C(F)(F)F | 3.834
hydroxymethyl: COC(N)C(=O)OCCO | COC(N)C([O])=O + [CH2]CO | 3.978
hydroxy: COC(N)C(=O)OCO | COC(N)C([O])=O + [CH2]O | 4.074
fluoro: COC(N)C(=O)OCF | COC(N)C([O])=O + [CH2]F | 4.101